**Reaction energies, computed (isolated molecules, 298.15 K, ±0.5 to 1.1 kcal/mol)**

reaction: type | reaction enthalpy (kcal/mol)
CCOC1CCC(N)CC1 + methane (C) ⇌ ethane (CC) + COC1CCC(N)CC1: exchange of groups with methane | 5.8
CCOC1CCC(N)CC1 + chlorine (ClCl) ⇌ CCOC1CCC(N)CC1Cl + hydrogen chloride (Cl): chlorination of a saturated carbon | -31.0
CCOC1CCC(N)CC1 + chlorine (ClCl) ⇌ NC1CCC(OCCCl)CC1 + hydrogen chloride (Cl): chlorination of a saturated carbon | -27.8
CCOC1CCC(NC)C1F + chlorine (ClCl) ⇌ CNC1CCC(OC(C)Cl)C1F + hydrogen chloride (Cl): chlorination of a saturated carbon | -34.1
CCOC1CCC(NC)C1F + methane (C) ⇌ ethane (CC) + CNC1CCC(OC)C1F: exchange of groups with methane | 5.9
CCOC1CCC(NC)C1F + chlorine (ClCl) ⇌ CCOC1CCC(Cl)(NC)C1F + hydrogen chloride (Cl): chlorination of a saturated carbon | -35.6
CCOC1CCC(O)N1 + chlorine (ClCl) ⇌ OC1CCC(OCCCl)N1 + hydrogen chloride (Cl): chlorination of a saturated carbon | -27.2
CCOC1CCC(O)N1 ⇌ CCOC1CCC(=O)N1 + hydrogen ([H][H]): loss of hydrogen from the alcohol | 0.7
CCOC1CCC(O)N1 + chlorine (ClCl) ⇌ CCOC1(Cl)CCC(O)N1 + hydrogen chloride (Cl): chlorination of a saturated carbon | -33.9
CCOC1CCC(O)N1 ⇌ CCOC1CC=CN1 + water (O): loss of water | 14.3
CCOC1CCC(O)N1 + methane (C) ⇌ ethane (CC) + COC1CCC(O)N1: exchange of groups with methane | 5.8
CCOC1CCC(OC(=O)c2cncnc2NC)C1 + chlorine (ClCl) ⇌ CCOC1CC(OC(=O)c2cncnc2NC)CC1Cl + hydrogen chloride (Cl): chlorination of a saturated carbon | -30.4
CCOC1CCC(OC(=O)c2cncnc2NC)C1 + nitric acid (O[N+](=O)[O-]) ⇌ CCOC1CCC(OC(=O)c2c(NC)ncnc2[N+](=O)[O-])C1 + water (O): nitration of the aromatic ring with nitric acid | -25.1
CCOC1CCC(OC(=O)c2cncnc2NC)C1 + chlorine (ClCl) ⇌ CCOC1CCC(OC(=O)c2c(Cl)ncnc2NC)C1 + hydrogen chloride (Cl): chlorination of the aromatic ring | -25.7
CCOC1CCC(OC(=O)c2cncnc2NC)C1 + methane (C) ⇌ ethane (CC) + CNc1ncncc1C(=O)OC1CCC(OC)C1: exchange of groups with methane | 6.2
CCOC1CCC(OC(=O)c2cncnc2NC)C1 + nitric acid (O[N+](=O)[O-]) ⇌ CCOC1CCC(OC(=O)c2cnc([N+](=O)[O-])nc2NC)C1 + water (O): nitration of the aromatic ring with nitric acid | -26.5
CCOC1CCC(OC(=O)c2cncnc2NC)C1 + chlorine (ClCl) ⇌ CNc1ncncc1C(=O)OC1CCC(OCCCl)C1 + hydrogen chloride (Cl): chlorination of a saturated carbon | -27.4
CCOC1CCC(OC(=O)c2cncnc2NC)C1 + water (O) ⇌ CCOC1CCC(O)C1 + CNc1ncncc1C(=O)O: hydrolysis of the C(=O)-O bond | 4.7
CCOC1CCC(OC(=O)c2cncnc2NC)C1 + chlorine (ClCl) ⇌ CCOC1CCC(OC(=O)c2cnc(Cl)nc2NC)C1 + hydrogen chloride (Cl): chlorination of the aromatic ring | -29.5
CCOC1CCC(OC)N1 + methane (C) ⇌ ethane (CC) + COC1CCC(OC)N1: exchange of groups with methane | 5.3
CCOC1CCC(OC)N1 + chlorine (ClCl) ⇌ COC1CCC(OC(C)Cl)N1 + hydrogen chloride (Cl): chlorination of a saturated carbon | -34.0
CCOC1CCC(OC)N1 + chlorine (ClCl) ⇌ CCOC1(Cl)CCC(OC)N1 + hydrogen chloride (Cl): chlorination of a saturated carbon | -35.8
CCOC1CCC(S(=O)(=O)CC(=O)O)C1 + methanol (CO) ⇌ CCOC1CCC(S(=O)(=O)CC(=O)OC)C1 + water (O): esterification with methanol | -3.4
CCOC1CCC(S(=O)(=O)CC(=O)O)C1 ⇌ CCOC1CCC(S(C)(=O)=O)C1 + carbon dioxide (O=C=O): loss of carbon dioxide | -10.3
CCOC1CCC(S(=O)(=O)CC(=O)O)C1 + chlorine (ClCl) ⇌ CC(Cl)OC1CCC(S(=O)(=O)CC(=O)O)C1 + hydrogen chloride (Cl): chlorination of a saturated carbon | -33.2
CCOC1CCC(S(=O)(=O)CC(=O)O)C1 + methylamine (CN) ⇌ CCOC1CCC(S(=O)(=O)CC(=O)NC)C1 + water (O): condensation of the acid with methylamine | -9.9
CCOC1CCC(S(=O)(=O)CC(=O)O)C1 + chlorine (ClCl) ⇌ CCOC1CCC(Cl)(S(=O)(=O)CC(=O)O)C1 + hydrogen chloride (Cl): chlorination of a saturated carbon | -24.9
CCOC1CCC(S(=O)(=O)CC(=O)O)C1 + methane (C) ⇌ acetic acid (CC(=O)O) + CCOC1CCC(S(C)(=O)=O)C1: exchange of groups with methane | -1.2
CCOC1CCC(S(=O)(=O)CC(=O)O)C1 + methane (C) ⇌ ethane (CC) + COC1CCC(S(=O)(=O)CC(=O)O)C1: exchange of groups with methane | 7.8
CCOC1CCC1 + chlorine (ClCl) ⇌ CCOC1CC(Cl)C1 + hydrogen chloride (Cl): chlorination of a saturated carbon | -31.3
CCOC1CCC1 + hydrogen ([H][H]) ⇌ CCCCOCC: opening of the four-membered ring with hydrogen | -31.9
CCOC1CCC1 + chlorine (ClCl) ⇌ CC(Cl)OC1CCC1 + hydrogen chloride (Cl): chlorination of a saturated carbon | -35.0
CCOC1CCC1 + hydrogen ([H][H]) ⇌ CCOC(C)CC: opening of the four-membered ring with hydrogen | -34.9
CCOC1CCC1 + methane (C) ⇌ ethane (CC) + methoxycyclobutane (COC1CCC1): exchange of groups with methane | 5.8
CCOC1CCC2CCNC2C1 + chlorine (ClCl) ⇌ CC(Cl)OC1CCC2CCNC2C1 + hydrogen chloride (Cl): chlorination of a saturated carbon | -34.7
CCOC1CCC2CCNC2C1 + chlorine (ClCl) ⇌ CCOC1CCC2CC(Cl)NC2C1 + hydrogen chloride (Cl): chlorination of a saturated carbon | -35.1
CCOC1CCC2CCNC2C1 + methane (C) ⇌ ethane (CC) + COC1CCC2CCNC2C1: exchange of groups with methane | 6.9
CCOC1CCCC(C(C)C)CC1 + methane (C) ⇌ propane (CCC) + CCOC1CCCC(C)CC1: exchange of groups with methane | 2.4
CCOC1CCCC(C(C)C)CC1 + chlorine (ClCl) ⇌ CCOC1CCC(Cl)C(C(C)C)CC1 + hydrogen chloride (Cl): chlorination of a saturated carbon | -30.2
CCOC1CCCC(C(C)C)CC1 + chlorine (ClCl) ⇌ CCOC1CCC(C(C)C)CC(Cl)C1 + hydrogen chloride (Cl): chlorination of a saturated carbon | -31.7
CCOC1CCCC(C(C)C)CC1 + methane (C) ⇌ ethane (CC) + COC1CCCC(C(C)C)CC1: exchange of groups with methane | 6.0